Vibrations of CO[C@]1(Cc2ccc[nH]2)CC[C@@H]1/C=C/c1ncn[nH]1, C14H18N4O (computed, isolated molecules, harmonic)

Frequencies (harmonic, cm-1): 26, 34, 37, 63, 70, 106, 113, 138, 154, 177, 214, 234, 251, 267, 303, 328, 352, 381, 392, 458, 492, 548, 586, 594, 629, 664, 682, 687, 723, 728, 746, 755, 785, 803, 850, 873, 879, 896, 900, 909, 927, 952, 970, 977, 982, 997, 1010, 1046, 1050, 1066, 1094, 1109, 1132, 1135, 1147, 1152, 1173, 1186, 1207, 1222, 1230, 1241, 1250, 1257, 1268, 1273, 1298, 1305, 1309, 1327, 1334, 1354, 1382, 1423, 1445, 1465, 1480, 1485, 1488, 1498, 1504, 1506, 1510, 1519, 1586, 1614, 1712, 3014, 3026, 3060, 3075, 3080, 3083, 3085, 3130, 3140, 3144, 3154, 3167, 3240, 3255, 3272, 3275, 3632, 3674
Zero-point energy: 813.1 kJ/mol
Entropy at 298.15 K (vibrations below 60 cm^-1 counted as 60): 562.2 J/(mol K)
Rotational constants (GHz): 1.216, 0.148, 0.142